A distorted molecule, computed positions (Å), displacements from the relaxed shape (Å), forces (meV/Å, ±9) and work on the way back, half of force times distance (meV). Atoms in the order of the SMILES, hydrogens last

## ClCc1cccc(Cc2ccncc2)c1

| atom | x (Å) | y (Å) | z (Å) | dx (Å) | dy (Å) | dz (Å) | Fx (meV/Å) | Fy (meV/Å) | Fz (meV/Å) | work (meV) |
| --- | --- | --- | --- | --- | --- | --- | --- | --- | --- | --- |
| Cl1 | 1.901 | 2.705 | -3.135 | 0.000 | 0.000 | 0.000 | -2 | -3 | 7 | 0 |
| C2 | 0.157 | 2.300 | -3.316 | 0.000 | 0.000 | 0.000 | -8 | 16 | -10 | 0 |
| C3 | -0.210 | 1.107 | -2.496 | 0.000 | 0.000 | 0.000 | 0 | 4 | 0 | 0 |
| C4 | -0.236 | -0.161 | -3.066 | 0.000 | 0.000 | 0.000 | 5 | 5 | -7 | 0 |
| C5 | -0.571 | -1.266 | -2.290 | 0.000 | 0.000 | 0.000 | -4 | -27 | -18 | 0 |
| C6 | -0.877 | -1.108 | -0.947 | 0.000 | 0.000 | 0.000 | 5 | 16 | 4 | 0 |
| C7 | -0.856 | 0.159 | -0.359 | 0.000 | 0.000 | 0.000 | 0 | 24 | 12 | 0 |
| C8 | -1.173 | 0.320 | 1.107 | 0.000 | 0.000 | 0.000 | -176 | -71 | 21 | 0 |
| C9 | -0.145 | -0.339 | 1.992 | 0.000 | 0.000 | 0.000 | 1256 | 912 | -704 | 0 |
| C10 | -0.496 | -1.312 | 2.920 | 0.000 | 0.000 | 0.000 | 303 | 152 | -82 | 0 |
| C11 | 0.494 | -1.890 | 3.709 | 0.000 | 0.000 | 0.000 | -54 | -18 | 2 | 0 |
| N12 | 1.784 | -1.565 | 3.636 | 0.000 | 0.000 | 0.000 | -127 | 226 | -252 | 0 |
| C13 | 2.115 | -0.628 | 2.741 | 0.000 | 0.000 | 0.000 | -299 | 1128 | -1238 | 0 |
| C14 | 1.230 | 0.062 | 1.849 | 0.026 | 0.059 | -0.058 | -2166 | -4887 | 4695 | 308 |
| C15 | -0.520 | 1.256 | -1.144 | 0.000 | 0.000 | 0.000 | -13 | -2 | 11 | 0 |
| H16 | -0.389 | 3.186 | -3.008 | 0.000 | 0.000 | 0.000 | 11 | -13 | -4 | 0 |
| H17 | -0.004 | 2.123 | -4.375 | 0.000 | 0.000 | 0.000 | 4 | 2 | 6 | 0 |
| H18 | 0.007 | -0.284 | -4.113 | 0.000 | 0.000 | 0.000 | -1 | 2 | 0 | 0 |
| H19 | -0.593 | -2.251 | -2.736 | 0.000 | 0.000 | 0.000 | 1 | 7 | 3 | 0 |
| H20 | -1.130 | -1.970 | -0.344 | 0.000 | 0.000 | 0.000 | -1 | -12 | 8 | 0 |
| H21 | -2.152 | -0.108 | 1.323 | 0.000 | 0.000 | 0.000 | -37 | 14 | -18 | 0 |
| H22 | -1.229 | 1.383 | 1.348 | 0.000 | 0.000 | 0.000 | 3 | -2 | 2 | 0 |
| H23 | -1.526 | -1.621 | 3.032 | 0.000 | 0.000 | 0.000 | 4 | 32 | -34 | 0 |
| H24 | 0.234 | -2.651 | 4.433 | 0.000 | 0.000 | 0.000 | 11 | 0 | 5 | 0 |
| H25 | 3.166 | -0.373 | 2.689 | 0.000 | 0.000 | 0.000 | 91 | -84 | 106 | 0 |
| H26 | 1.543 | 0.741 | 1.193 | 0.000 | 0.000 | 0.000 | 1197 | 2593 | -2511 | 0 |
| H27 | -0.496 | 2.245 | -0.700 | 0.000 | 0.000 | 0.000 | -3 | -10 | -5 | 0 |

Sum of the work: 308 meV. Energy above the relaxed shape: 298 meV